Effects of one substituent, calculated (gas phase, 298.15 K, ±3 kJ/mol):

Deprotonation enthalpy:

| substituent | molecule | product | deprotonation enthalpy (kJ/mol) |
| --- | --- | --- | --- |
| cyano | CC(=O)OCNC(=O)C(N)C#N | CC(=O)OCNC(=O)C([NH-])C#N | 1504.1 |
| trifluoromethyl | CC(=O)OCNC(=O)C(N)C(F)(F)F | CC(=O)OCNC(=O)C([NH-])C(F)(F)F | 1523.9 |
| acetyl | CC(=O)OCNC(=O)C(N)C(C)=O | CC(=O)OCNC(=O)C([NH-])C(C)=O | 1528.3 |
| methoxycarbonyl | COC(=O)C(N)C(=O)NCOC(C)=O | COC(=O)C([NH-])C(=O)NCOC(C)=O | 1546.1 |
| methoxy | COC(N)C(=O)NCOC(C)=O | COC([NH-])C(=O)NCOC(C)=O | 1548.0 |
| ethynyl | C#CC(N)C(=O)NCOC(C)=O | C#CC([NH-])C(=O)NCOC(C)=O | 1549.5 |
| acetamido | CC(=O)NC(N)C(=O)NCOC(C)=O | CC(=O)NC([NH-])C(=O)NCOC(C)=O | 1550.9 |
| phenyl | CC(=O)OCNC(=O)C(N)c1ccccc1 | CC(=O)OCNC(=O)C([NH-])c1ccccc1 | 1554.7 |
| amino | CC(=O)OCNC(=O)C(N)N | CC(=O)OCNC(=O)C([NH-])N | 1559.7 |
| vinyl | C=CC(N)C(=O)NCOC(C)=O | C=CC([NH-])C(=O)NCOC(C)=O | 1560.9 |
| hydroxy | CC(=O)OCNC(=O)C(N)O | CC(=O)OCNC(=O)C([NH-])O | 1561.1 |
| dimethylamino | CC(=O)OCNC(=O)C(N)N(C)C | CC(=O)OCNC(=O)C([NH-])N(C)C | 1564.2 |

Hydrolysis of the C(=O)-N bond with O:

| substituent | molecule | product | reaction enthalpy (kJ/mol) |
| --- | --- | --- | --- |
| cyano | N#CCNC(=O)COO | N#CCN + O=C(O)COO | 17.7 |
| methoxycarbonyl | COC(=O)CNC(=O)COO | COC(=O)CN + O=C(O)COO | 28.1 |
| vinyl | C=CCNC(=O)COO | C=CCN + O=C(O)COO | 29.0 |
| hydroxymethyl | O=C(COO)NCCO | NCCO + O=C(O)COO | 29.9 |
| dimethylamino | CN(C)CNC(=O)COO | CN(C)CN + O=C(O)COO | 30.1 |
| H | CNC(=O)COO | CN + O=C(O)COO | 31.4 |
| benzyl | O=C(COO)NCCc1ccccc1 | NCCc1ccccc1 + O=C(O)COO | 33.5 |
| aminomethyl | NCCNC(=O)COO | NCCN + O=C(O)COO | 34.7 |

Loss of hydrogen chloride:

| substituent | molecule | product | reaction enthalpy (kJ/mol) |
| --- | --- | --- | --- |
| H | CCC(Cl)[N+](=O)[O-] | CC=C[N+](=O)[O-] + Cl | 44.8 |
| 4-(trifluoromethyl)phenyl | O=[N+]([O-])C(Cl)CCc1ccc(C(F)(F)F)cc1 | O=[N+]([O-])C=CCc1ccc(C(F)(F)F)cc1 + Cl | 50.5 |
| cyano | N#CCCC(Cl)[N+](=O)[O-] | N#CCC=C[N+](=O)[O-] + Cl | 50.7 |
| phenoxy | O=[N+]([O-])C(Cl)CCOc1ccccc1 | O=[N+]([O-])C=CCOc1ccccc1 + Cl | 52.4 |
| trifluoromethoxy | O=[N+]([O-])C(Cl)CCOC(F)(F)F | O=[N+]([O-])C=CCOC(F)(F)F + Cl | 53.4 |
| nitro | O=[N+]([O-])CCC(Cl)[N+](=O)[O-] | O=[N+]([O-])C=CC[N+](=O)[O-] + Cl | 54.9 |